## Proton affinities of O=[N+]([O-])c1nc(Cc2ccccc2)cs1 (calculated, gas phase, 298.15 K, ±3 kJ/mol)

| ion formed | atom | proton affinity (kJ/mol) |
| --- | --- | --- |
| O=[N+]([O-])c1[nH+]c(Cc2ccccc2)cs1 | N | 879 |